**Bond dissociation enthalpies (computed, isolated molecules, 298.15 K, machine-learned potential, ±1.9 kJ/mol)**

CC(=O)C(=O)CCO:

bond: radicals formed; bond dissociation enthalpy (kJ/mol)
- C-C: methyl radical ([CH3]) + O=[C]C(=O)CCO; 355
- C-C: acetyl radical (C[C]=O) + O=[C]CCO; 310
- C-C: CC(=O)[C]=O + [CH2]CO; 359
- C-C: [CH2]C(=O)C(C)=O + [CH2]O; 340
- C-O: [CH2]CC(=O)C(C)=O + hydroxyl radical ([OH]); 399
- C-H: [CH2]C(=O)C(=O)CCO + hydrogen atom ([H]); 398
- C-H: CC(=O)C(=O)[CH]CO + hydrogen atom ([H]); 384
- C-H: CC(=O)C(=O)C[CH]O + hydrogen atom ([H]); 390
- O-H: CC(=O)C(=O)CC[O] + hydrogen atom ([H]); 449

COCCC(=O)C(C)=O:

- C-O: methyl radical ([CH3]) + CC(=O)C(=O)CC[O]; 353
- C-O: methoxy radical (C[O]) + [CH2]CC(=O)C(C)=O; 358
- C-C: [CH2]OC + [CH2]C(=O)C(C)=O; 333
- C-C: [CH2]COC + CC(=O)[C]=O; 354
- C-C: COCC[C]=O + acetyl radical (C[C]=O); 309
- C-C: COCCC(=O)[C]=O + methyl radical ([CH3]); 356
- C-H: [CH2]OCCC(=O)C(C)=O + hydrogen atom ([H]); 404
- C-H: CO[CH]CC(=O)C(C)=O + hydrogen atom ([H]); 397
- C-H: COC[CH]C(=O)C(C)=O + hydrogen atom ([H]); 382
- C-H: [CH2]C(=O)C(=O)CCOC + hydrogen atom ([H]); 399

CSCC(=O)C(C)=O:

- C-S: methyl radical ([CH3]) + CC(=O)C(=O)C[S]; 316
- C-S: C[S] + [CH2]C(=O)C(C)=O; 278
- C-C: [CH2]SC + CC(=O)[C]=O; 321
- C-C: CSC[C]=O + acetyl radical (C[C]=O); 311
- C-C: CSCC(=O)[C]=O + methyl radical ([CH3]); 354
- C-H: [CH2]SCC(=O)C(C)=O + hydrogen atom ([H]); 397
- C-H: CS[CH]C(=O)C(C)=O + hydrogen atom ([H]); 342
- C-H: [CH2]C(=O)C(=O)CSC + hydrogen atom ([H]); 399